**Calculated isomers (isolated molecules, 298.15 K)**

C8H17NOSi (±0.9 kJ/mol):

{"isomer": "C=C[C@@H](O/C=C/N)[Si](C)(C)C", "relative_enthalpy_kj_per_mol": 15}
{"isomer": "C=C[C@@H](O/C=C\\N)[Si](C)(C)C", "relative_enthalpy_kj_per_mol": 0}

C12H11NO (±3 kJ/mol):

{"isomer": "C=CCc1cccnc1-c1ccco1", "relative_enthalpy_kj_per_mol": 156}
{"isomer": "N#Cc1cccc(C(=O)CC2CC2)c1", "relative_enthalpy_kj_per_mol": 135}
{"isomer": "C=Cc1c[nH]c2cc(C(C)=O)ccc12", "relative_enthalpy_kj_per_mol": 47}
{"isomer": "Oc1ccc(Cc2ccccc2)cn1", "relative_enthalpy_kj_per_mol": 2}
{"isomer": "Oc1ncccc1Cc1ccccc1", "relative_enthalpy_kj_per_mol": 0}

C11H15N (±0.9 kJ/mol):

{"isomer": "CC/C=N\\Cc1ccc(C)cc1", "relative_enthalpy_kj_per_mol": 15}
{"isomer": "CC/C=N/Cc1ccc(C)cc1", "relative_enthalpy_kj_per_mol": 0}

C11H15NO3 (±3 kJ/mol):

{"isomer": "CC(=O)Oc1cccc(OCN(C)C)c1", "relative_enthalpy_kj_per_mol": 56}
{"isomer": "C#C[C@@H]1CC[C@H](C(N)=O)[C@@H](OC(C)=O)C1", "relative_enthalpy_kj_per_mol": 42}
{"isomer": "COc1ccc(CN(C)C(=O)CO)cc1", "relative_enthalpy_kj_per_mol": 42}
{"isomer": "CO[C@@](O)(CCC(C)=O)c1ccncc1", "relative_enthalpy_kj_per_mol": 28}
{"isomer": "Nc1ccc(CC(=O)C[C@@H](O)CO)cc1", "relative_enthalpy_kj_per_mol": 0}

C13H17FN2O3 (±1.2 kJ/mol):

{"isomer": "Cc1cc(F)c(/C=C\\[C@@](C)(CO)C(N)=O)cc1NO", "relative_enthalpy_kj_per_mol": 12}
{"isomer": "Cc1cc(F)c(/C=C/[C@@](C)(CO)C(N)=O)cc1NO", "relative_enthalpy_kj_per_mol": 0}

C6H8ClFO (±0.8 kJ/mol):

{"isomer": "O=C[C@@H](/C=C\\CCl)CF", "relative_enthalpy_kj_per_mol": 3}
{"isomer": "O=C[C@@H](/C=C/CCl)CF", "relative_enthalpy_kj_per_mol": 0}

C10H11N3O3 (±3 kJ/mol):

{"isomer": "CC(=O)Nc1cc(C2CC2)cc([N+](=O)[O-])n1", "relative_enthalpy_kj_per_mol": 453}
{"isomer": "O=C(Nc1ccc([N+](=O)[O-])cc1)NC1CC1", "relative_enthalpy_kj_per_mol": 453}
{"isomer": "CCOc1c(OC)ccc2nn(C=O)nc12", "relative_enthalpy_kj_per_mol": 391}
{"isomer": "C=C(/C=N/O)c1cnc(OC)c(NC=O)c1", "relative_enthalpy_kj_per_mol": 379}
{"isomer": "C=Cc1cc(NC(C)=O)nc(OC(C)=O)n1", "relative_enthalpy_kj_per_mol": 121}
{"isomer": "NC(=O)CNC(=O)c1cccc(C(N)=O)c1", "relative_enthalpy_kj_per_mol": 16}
{"isomer": "NC(=O)C(NC(=O)c1ccccc1)C(N)=O", "relative_enthalpy_kj_per_mol": 3}
{"isomer": "NC(=O)CC(=O)Nc1cccc(C(N)=O)c1", "relative_enthalpy_kj_per_mol": 0}

C11H18ClN3S (±3 kJ/mol):

{"isomer": "CSc1c2c(nn1C)CCN2C(C)(C)CCl", "relative_enthalpy_kj_per_mol": 14}
{"isomer": "CN(C)c1sncc1N(C)[C@@H]1CC[C@@H](Cl)C1", "relative_enthalpy_kj_per_mol": 0}